**Calculated electron affinities of radicals (gas phase, 298.15 K, ±0.5 kcal/mol)**

radical	anion	electron affinity (kcal/mol)
[CH2]C(=O)Nc1nnsn1	[CH2-]C(=O)Nc1nnsn1	53.3
CC(=O)[N]c1nnsn1	CC(=O)[N-]c1nnsn1	77.5